# Computed conformers (gas phase, atoms numbered as in the SMILES, hydrogens last, ±0.004 eV)

## CS[C@@H]1CC[C@@H]([Si](C)(C)C)[C@@H](Br)[C@H]1O

| conformer | shape | relative energy (eV) |
| --- | --- | --- |
| 1 | C1-S2-C3-C4 63°; C5-C6-Si7-C8 40°; C11-C13-O14-H35 158°; S2 on C3 equatorial; Si7 on C6 equatorial; Br12 on C11 axial; O14 on C13 equatorial | 0.000 |
| 2 | C1-S2-C3-C4 -158°; C5-C6-Si7-C8 164°; C11-C13-O14-H35 53°; S2 on C3 equatorial; Si7 on C6 equatorial; Br12 on C11 axial; O14 on C13 equatorial | 0.010 |
| 3 | C1-S2-C3-C4 -86°; C5-C6-Si7-C8 163°; C11-C13-O14-H35 165°; S2 on C3 equatorial; Si7 on C6 equatorial; Br12 on C11 axial; O14 on C13 equatorial | 0.025 |
| 4 | C1-S2-C3-C4 80°; C5-C6-Si7-C8 42°; C11-C13-O14-H35 68°; S2 on C3 equatorial; Si7 on C6 equatorial; Br12 on C11 axial; O14 on C13 equatorial | 0.050 |
| 5 | C1-S2-C3-C4 -160°; C5-C6-Si7-C8 -79°; C11-C13-O14-H35 -61°; S2 on C3 axial; Si7 on C6 axial; Br12 on C11 equatorial; O14 on C13 axial | 0.190 |

## CS[C@@H]1CC[C@@H]([Si](C)(C)C)[C@H](Br)[C@@H]1O

| conformer | shape | relative energy (eV) |
| --- | --- | --- |
| 1 | C1-S2-C3-C4 48°; C5-C6-Si7-C8 86°; C11-C13-O14-H35 59°; S2 on C3 equatorial; Si7 on C6 equatorial; Br12 on C11 equatorial; O14 on C13 axial | 0.000 |
| 2 | C1-S2-C3-C4 -168°; C5-C6-Si7-C8 84°; C11-C13-O14-H35 -167°; S2 on C3 equatorial; Si7 on C6 equatorial; Br12 on C11 equatorial; O14 on C13 axial | 0.000 |
| 3 | C1-S2-C3-C4 -81°; C5-C6-Si7-C8 -33°; C11-C13-O14-H35 62°; S2 on C3 equatorial; Si7 on C6 equatorial; Br12 on C11 equatorial; O14 on C13 axial | 0.026 |
| 4 | C1-S2-C3-C4 -177°; C5-C6-Si7-C8 -151°; C11-C13-O14-H35 58°; S2 on C3 equatorial; Si7 on C6 equatorial; Br12 on C11 equatorial; O14 on C13 axial | 0.045 |
| 5 | C1-S2-C3-C4 -49°; C5-C6-Si7-C8 85°; C11-C13-O14-H35 -168°; S2 on C3 equatorial; Si7 on C6 equatorial; Br12 on C11 equatorial; O14 on C13 axial | 0.090 |

## CS[C@@H]1CC[C@@H]([Si](C)(C)C)[C@H](Br)[C@H]1O

| conformer | shape | relative energy (eV) |
| --- | --- | --- |
| 1 | C1-S2-C3-C4 -156°; C5-C6-Si7-C8 85°; C11-C13-O14-H35 -57°; S2 on C3 equatorial; Si7 on C6 equatorial; Br12 on C11 equatorial; O14 on C13 equatorial | 0.000 |
| 2 | C1-S2-C3-C4 61°; C5-C6-Si7-C8 -30°; C11-C13-O14-H35 162°; S2 on C3 equatorial; Si7 on C6 equatorial; Br12 on C11 equatorial; O14 on C13 equatorial | 0.035 |
| 3 | C1-S2-C3-C4 -87°; C5-C6-Si7-C8 -150°; C11-C13-O14-H35 168°; S2 on C3 equatorial; Si7 on C6 equatorial; Br12 on C11 equatorial; O14 on C13 equatorial | 0.069 |
| 4 | C1-S2-C3-C4 -133°; C5-C6-Si7-C8 88°; C11-C13-O14-H35 -176°; S2 on C3 equatorial; Si7 on C6 equatorial; Br12 on C11 equatorial; O14 on C13 equatorial | 0.083 |

## COC(=O)C(=S)Cc1ccc(C(F)(F)F)cc1

| conformer | shape | relative energy (eV) |
| --- | --- | --- |
| 1 | C1-O2-C3-O4 1°; O2-C3-C5-S6 38°; C3-C5-C7-C8 67°; C5-C7-C8-C9 -98°; C10-C11-C12-F13 -159° | 0.000 |
| 2 | C1-O2-C3-O4 -1°; O2-C3-C5-S6 -41°; C3-C5-C7-C8 -66°; C5-C7-C8-C9 99°; C10-C11-C12-F13 -30° | 0.000 |
| 3 | C1-O2-C3-O4 1°; O2-C3-C5-S6 39°; C3-C5-C7-C8 67°; C5-C7-C8-C9 -98°; C10-C11-C12-F13 60° | 0.001 |
| 4 | C1-O2-C3-O4 1°; O2-C3-C5-S6 40°; C3-C5-C7-C8 67°; C5-C7-C8-C9 80°; C10-C11-C12-F13 6° | 0.001 |
| 5 | C1-O2-C3-O4 1°; O2-C3-C5-S6 -137°; C3-C5-C7-C8 56°; C5-C7-C8-C9 69°; C10-C11-C12-F13 89° | 0.066 |

## N#C[C@@H]1CC[C@](CN)([N+](=O)[O-])C[C@@H](N(CCO)Cc2cc[nH]c2)S1

| conformer | shape | relative energy (eV) |
| --- | --- | --- |
| 1 | C5-C6-C7-N8 -47°; C6-C7-N8-H32 163°; C5-C6-N9-O10 127°; C12-C13-N14-C15 -159°; C13-N14-C15-C16 80°; hydrogen bond O17-H···N14 2.30 Å | 0.000 |
| 2 | C5-C6-C7-N8 62°; C6-C7-N8-H32 154°; C5-C6-N9-O10 52°; C12-C13-N14-C15 -166°; C13-N14-C15-C16 77°; hydrogen bond O17-H···N1 2.27 Å | 0.021 |
| 3 | C5-C6-C7-N8 -58°; C6-C7-N8-H32 95°; C5-C6-N9-O10 -12°; C12-C13-N14-C15 63°; C13-N14-C15-C16 -133° | 0.073 |
| 4 | C5-C6-C7-N8 -173°; C6-C7-N8-H32 -57°; C5-C6-N9-O10 75°; C12-C13-N14-C15 -75°; C13-N14-C15-C16 -77°; hydrogen bond O17-H···N14 2.26 Å | 0.115 |
| 5 | C5-C6-C7-N8 77°; C6-C7-N8-H32 88°; C5-C6-N9-O10 71°; C12-C13-N14-C15 -70°; C13-N14-C15-C16 -154°; hydrogen bond O17-H···N14 2.20 Å | 0.141 |

## N#C[C@@H]1CC[C@](CN)([N+](=O)[O-])C[C@H](N(CCO)Cc2cc[nH]c2)S1

| conformer | shape | relative energy (eV) |
| --- | --- | --- |
| 1 | C5-C6-C7-N8 175°; C6-C7-N8-H32 -179°; C5-C6-N9-O10 4°; C12-C13-N14-C15 78°; C13-N14-C15-C16 155°; hydrogen bond N8-H···O11 2.18 Å; hydrogen bond O17-H···N14 2.20 Å | 0.000 |
| 2 | C5-C6-C7-N8 174°; C6-C7-N8-H32 68°; C5-C6-N9-O10 -150°; C12-C13-N14-C15 159°; C13-N14-C15-C16 -71° | 0.011 |
| 3 | C5-C6-C7-N8 59°; C6-C7-N8-H32 157°; C5-C6-N9-O10 32°; C12-C13-N14-C15 169°; C13-N14-C15-C16 -73° | 0.028 |
| 4 | C5-C6-C7-N8 174°; C6-C7-N8-H32 69°; C5-C6-N9-O10 -148°; C12-C13-N14-C15 71°; C13-N14-C15-C16 67°; hydrogen bond O17-H···N14 2.14 Å | 0.112 |
| 5 | C5-C6-C7-N8 177°; C6-C7-N8-H32 -62°; C5-C6-N9-O10 -151°; C12-C13-N14-C15 170°; C13-N14-C15-C16 147° | 0.175 |